## Conformers (calculated, isolated molecules, atoms numbered as in the SMILES, hydrogens last, ±0.4 kJ/mol)

### NC(=O)C(=O)CC(=O)c1cccs1

conformer	shape	energy above the lowest (kJ/mol)
1	H14-N1-C2-O3 180°; N1-C2-C4-O5 9°; C2-C4-C6-C7 68°; C4-C6-C7-O8 16°; C6-C7-C9-C10 1°	0.00
2	H14-N1-C2-O3 -3°; N1-C2-C4-O5 8°; C2-C4-C6-C7 65°; C4-C6-C7-O8 21°; C6-C7-C9-C10 0°	0.06
3	H14-N1-C2-O3 178°; N1-C2-C4-O5 3°; C2-C4-C6-C7 -123°; C4-C6-C7-O8 -107°; C6-C7-C9-C10 6°	2.44

### NC(=O)CC(=O)c1ccc([N+](=O)[O-])cc1

conformer	shape	energy above the lowest (kJ/mol)
1	H16-N1-C2-O3 -6°; N1-C2-C4-C5 -66°; C2-C4-C5-O6 92°; C4-C5-C7-C8 -167°; C9-C10-N11-O12 180°	0.00
2	H16-N1-C2-O3 -7°; N1-C2-C4-C5 -24°; C2-C4-C5-O6 13°; C4-C5-C7-C8 172°; C9-C10-N11-O12 -1°; hydrogen bond N1-H···O6 1.96 Å	3.67

### NCC(=O)CC(=O)B(O)O

conformer	shape	energy above the lowest (kJ/mol)
1	H11-N1-C2-C3 61°; N1-C2-C3-O4 2°; C2-C3-C5-C6 113°; C3-C5-C6-O7 -117°; C5-C6-B8-O9 -15°; hydrogen bond O9-H···O4 1.86 Å	0.00
2	H11-N1-C2-C3 161°; N1-C2-C3-O4 127°; C2-C3-C5-C6 -114°; C3-C5-C6-O7 116°; C5-C6-B8-O9 15°; hydrogen bond O9-H···O4 1.86 Å; hydrogen bond O10-H···O7 2.29 Å	8.14
3	H11-N1-C2-C3 -61°; N1-C2-C3-O4 110°; C2-C3-C5-C6 106°; C3-C5-C6-O7 -99°; C5-C6-B8-O9 -31°; hydrogen bond O9-H···O4 1.82 Å	11.77
4	H11-N1-C2-C3 -82°; N1-C2-C3-O4 129°; C2-C3-C5-C6 -108°; C3-C5-C6-O7 95°; C5-C6-B8-O9 -145°; hydrogen bond O10-H···O4 1.84 Å	13.59

### NCC(=O)CC(=O)C1CCC1

conformer	shape	energy above the lowest (kJ/mol)
1	H12-N1-C2-C3 -45°; N1-C2-C3-O4 7°; C2-C3-C5-C6 92°; C3-C5-C6-O7 -88°; C5-C6-C8-C9 -179°	0.00
2	H12-N1-C2-C3 47°; N1-C2-C3-O4 -8°; C2-C3-C5-C6 -82°; C3-C5-C6-O7 86°; C5-C6-C8-C9 -176°	2.08
3	H12-N1-C2-C3 76°; N1-C2-C3-O4 -166°; C2-C3-C5-C6 -77°; C3-C5-C6-O7 2°; C5-C6-C8-C9 73°	2.30
4	H12-N1-C2-C3 47°; N1-C2-C3-O4 -8°; C2-C3-C5-C6 -86°; C3-C5-C6-O7 99°; C5-C6-C8-C9 -168°	2.51
5	H12-N1-C2-C3 -58°; N1-C2-C3-O4 3°; C2-C3-C5-C6 -164°; C3-C5-C6-O7 112°; C5-C6-C8-C9 124°	6.61

### NCC(=O)CC(=O)CC(=O)O

conformer	shape	energy above the lowest (kJ/mol)
1	H12-N1-C2-C3 59°; N1-C2-C3-O4 -1°; C2-C3-C5-C6 156°; C3-C5-C6-O7 140°; C5-C6-C8-C9 -41°	0.00
2	H12-N1-C2-C3 64°; N1-C2-C3-O4 3°; C2-C3-C5-C6 105°; C3-C5-C6-O7 -97°; C5-C6-C8-C9 71°	3.43
3	H12-N1-C2-C3 62°; N1-C2-C3-O4 5°; C2-C3-C5-C6 -158°; C3-C5-C6-O7 114°; C5-C6-C8-C9 -60°	3.55
4	H12-N1-C2-C3 -57°; N1-C2-C3-O4 5°; C2-C3-C5-C6 -171°; C3-C5-C6-O7 109°; C5-C6-C8-C9 -153°; hydrogen bond O11-H···O7 1.78 Å	8.77

### NCC(=O)CC(=O)CCl

conformer	shape	energy above the lowest (kJ/mol)
1	H10-N1-C2-C3 -58°; N1-C2-C3-O4 -3°; C2-C3-C5-C6 156°; C3-C5-C6-O7 129°; C5-C6-C8-Cl9 -31°	0.00
2	H10-N1-C2-C3 31°; N1-C2-C3-O4 -15°; C2-C3-C5-C6 157°; C3-C5-C6-O7 128°; C5-C6-C8-Cl9 -33°	3.27
3	H10-N1-C2-C3 60°; N1-C2-C3-O4 0°; C2-C3-C5-C6 111°; C3-C5-C6-O7 -95°; C5-C6-C8-Cl9 66°	3.45
4	H10-N1-C2-C3 60°; N1-C2-C3-O4 2°; C2-C3-C5-C6 107°; C3-C5-C6-O7 -91°; C5-C6-C8-Cl9 66°	3.46